## Conformers of S[C@@H]1CNCCO1, computed (gas phase, atoms numbered as in the SMILES, hydrogens last, ±0.004 eV)

| conformer | shape | relative energy (eV) |
| --- | --- | --- |
| 1 | H8-S1-C2-C3 36°; S1 on C2 axial | 0.000 |
| 2 | H8-S1-C2-C3 180°; S1 on C2 axial | 0.033 |
| 3 | H8-S1-C2-C3 -161°; S1 on C2 axial | 0.040 |
| 4 | H8-S1-C2-C3 -171°; S1 on C2 equatorial | 0.070 |
| 5 | H8-S1-C2-C3 40°; S1 on C2 axial | 0.080 |